Isomers of C11H15NO, calculated (isolated molecules, 298.15 K, from a machine-learned potential, ±1 kJ/mol):

isomer: ΔH relative to the lowest isomer listed (kJ/mol)
NC[C@H](Cc1ccccc1)[C@H]1CO1: 0.0
NC[C@H](Cc1ccccc1)[C@@H]1CO1: 1.4